## Calculated conformers of Cc1ccc(/C=C\[C@@H](C=O)CCO)cc1 (isolated molecules, atoms numbered as in the SMILES, hydrogens last, ±0.004 eV)

| conformer | shape | relative energy (eV) |
| --- | --- | --- |
| 1 | C4-C5-C6-C7 124°; C6-C7-C8-C9 140°; C7-C8-C9-O10 2°; C7-C8-C11-C12 69°; C8-C11-C12-O13 62° | 0.000 |
| 2 | C4-C5-C6-C7 45°; C6-C7-C8-C9 119°; C7-C8-C9-O10 129°; C7-C8-C11-C12 -41°; C8-C11-C12-O13 -49°; hydrogen bond O13-H···O10 2.14 Å | 0.028 |
| 3 | C4-C5-C6-C7 -139°; C6-C7-C8-C9 125°; C7-C8-C9-O10 111°; C7-C8-C11-C12 160°; C8-C11-C12-O13 52°; hydrogen bond O13-H···O10 2.22 Å | 0.041 |
| 4 | C4-C5-C6-C7 136°; C6-C7-C8-C9 -32°; C7-C8-C9-O10 150°; C7-C8-C11-C12 166°; C8-C11-C12-O13 88°; hydrogen bond O13-H···O10 1.86 Å | 0.101 |